## Calculated enthalpies of isomers (gas phase, 298.15 K)

### C19H32S (±0.9 kcal/mol)

isomer	ΔH relative to the lowest isomer listed (kcal/mol)
C[C@H]1C[C@H]2C[C@H](CCC[C@@H]3CC[C@@H]4CSCC[C@@H]34)[C@H]2C1	4.6
C1CC[C@H]2S[C@H](CC3CC[C@H]4CC[C@@H]4CC3)CC[C@@H]2C1	0.0

### C7H13NO5 (±0.6 kcal/mol)

isomer	ΔH relative to the lowest isomer listed (kcal/mol)
COC(=O)[C@H](O)C(=O)OCN(C)C	19.1
COC(=O)COC(=O)OCN(C)C	17.7
COC(=O)COCOCNC(C)=O	15.2
CC(=O)NCOCOCOC(C)=O	11.1
CN(C)COC(=O)OCCC(=O)O	2.9
COC(=O)C[C@H](O)C(=O)NCCO	0.0

### C11H18O2S (±0.2 kcal/mol)

isomer	ΔH relative to the lowest isomer listed (kcal/mol)
COC(=O)[C@H]1CCC[C@H]2CSC[C@H]2C1	1.4
COC(=O)[C@H]1CCC[C@@H]2CSC[C@@H]2C1	1.3
COC(=O)[C@H]1CCC[C@@H]2CSC[C@H]2C1	0.3
COC(=O)[C@H]1CCC[C@H]2CSC[C@@H]2C1	0.0